**Bonds broken and formed (calculated, gas phase, 298.15 K, bond dissociation enthalpies in kJ/mol, from a machine-learned potential, ±2 kJ/mol)**

O=CN1CCC(F)CC1 + hydrogen ([H][H]) → FC1CCNCC1 + formaldehyde (C=O)
Broken: N-C in O=CN1CCC(F)CC1 396, H-H in hydrogen ([H][H]) 435
Formed: N-H in FC1CCNCC1 399, C-H in formaldehyde (C=O) 368
ΔH = 831 - 767 = 64 kJ/mol

O=C(CCc1ccccc1)NCF + methane (C) → CCNC(=O)CCc1ccccc1 + hydrogen fluoride (F)
Broken: C-F in O=C(CCc1ccccc1)NCF 451, C-H in methane (C) 438
Formed: C-C in CCNC(=O)CCc1ccccc1 352, F-H in hydrogen fluoride (F) 570
ΔH = 889 - 922 = -33 kJ/mol

CC(O)C(F)(F)F + hydrogen peroxide (OO) → OC(F)(F)F + CC(O)O
Broken: C-C in CC(O)C(F)(F)F 403, O-O in hydrogen peroxide (OO) 210
Formed: C-O in OC(F)(F)F 480, C-O in CC(O)O 419
ΔH = 613 - 899 = -286 kJ/mol

COCC(=O)CC(C)=O + hydrogen ([H][H]) → acetylacetone (CC(=O)CC(C)=O) + methanol (CO)
Broken: C-O in COCC(=O)CC(C)=O 331, H-H in hydrogen ([H][H]) 435
Formed: C-H in acetylacetone (CC(=O)CC(C)=O) 403, O-H in methanol (CO) 438
ΔH = 766 - 841 = -75 kJ/mol

C#Cc1nc2ccc(NC(C)=O)cc2[nH]1 + hydrogen bromide (Br) → C#Cc1nc2ccc(Br)cc2[nH]1 + acetamide (CC(N)=O)
Broken: C-N in C#Cc1nc2ccc(NC(C)=O)cc2[nH]1 463, Br-H in hydrogen bromide (Br) 365
Formed: C-Br in C#Cc1nc2ccc(Br)cc2[nH]1 344, N-H in acetamide (CC(N)=O) 467
ΔH = 828 - 811 = 17 kJ/mol